Calculated isomers (isolated molecules, 298.15 K, ±0.2 kcal/mol)

**C7H14N2O2S2**

isomer	relative enthalpy (kcal/mol)
NS(=O)(=O)[C@]12CCN[C@H]1CCCS2	0.0
NS(=O)(=O)[C@]12CCN[C@@H]1CCCS2	3.7

**C10H18O**

isomer	relative enthalpy (kcal/mol)
CC/C=C/C(=O)CC(C)(C)C	0.0
CC/C=C\C(=O)CC(C)(C)C	2.3

**C12H14F3P**

isomer	relative enthalpy (kcal/mol)
C/C(=C\P(C)C)c1ccc(C(F)(F)F)cc1	0.0
C/C(=C/P(C)C)c1ccc(C(F)(F)F)cc1	0.9

**C7H7F3O3S**

isomer	relative enthalpy (kcal/mol)
C=C/C=C(\C(=O)C(F)(F)F)S(C)(=O)=O	0.0
C=C/C=C(/C(=O)C(F)(F)F)S(C)(=O)=O	1.8